Reaction enthalpies from bond strengths (computed, isolated molecules, 298.15 K, bond dissociation enthalpies in kJ/mol, ±2 kJ/mol)

CC(=C=O)P(C)C + hydrogen chloride, Cl → CC(=C=O)P(C)CCl + hydrogen, [H][H]
Broken: C-H in CC(=C=O)P(C)C 406.5, Cl-H in hydrogen chloride, Cl 431.1
Formed: C-Cl in CC(=C=O)P(C)CCl 326.8, H-H in hydrogen, [H][H] 435.4
ΔH = 837.6 - 762.2 = 75.4 kJ/mol

CC(=C=O)c1ccc(C#N)cc1 + chlorine, ClCl → N#Cc1ccc(Cl)cc1 + CC(Cl)=C=O
Broken: C-C in CC(=C=O)c1ccc(C#N)cc1 443.9, Cl-Cl in chlorine, ClCl 242.0
Formed: C-Cl in N#Cc1ccc(Cl)cc1 404.0, C-Cl in CC(Cl)=C=O 324.9
ΔH = 685.9 - 728.9 = -43.0 kJ/mol

CC(=C=O)c1ccc(F)cc1 + ammonia, N → methylamine, CN + O=C=Cc1ccc(F)cc1
Broken: C-C in CC(=C=O)c1ccc(F)cc1 351.5, N-H in ammonia, N 448.6
Formed: C-N in methylamine, CN 352.4, C-H in O=C=Cc1ccc(F)cc1 399.6
ΔH = 800.1 - 752.0 = 48.1 kJ/mol

CC(=C=O)c1ccc([N+](=O)[O-])cc1 + hydrogen chloride, Cl → CC(=C=O)c1ccc([N+](=O)[O-])cc1Cl + hydrogen, [H][H]
Broken: C-H in CC(=C=O)c1ccc([N+](=O)[O-])cc1 473.8, Cl-H in hydrogen chloride, Cl 431.1
Formed: C-Cl in CC(=C=O)c1ccc([N+](=O)[O-])cc1Cl 385.4, H-H in hydrogen, [H][H] 435.4
ΔH = 904.9 - 820.8 = 84.1 kJ/mol